Computed electron affinities of radicals (isolated molecules, 298.15 K, ±0.5 kcal/mol):

radical	anion	electron affinity (kcal/mol)
[O]N=CCCC1CSCSC1F	[O-]N=CCCC1CSCSC1F	48.5
[O]N=CCOc1ncncn1	[O-]N=CCOc1ncncn1	47.2